Reaction enthalpies from bond strengths (computed, gas phase, 298.15 K, bond dissociation enthalpies in kJ/mol, ±2 kJ/mol)

CS(=O)(=O)CC(=N)N + ammonia, N -> CS(N)(=O)=O + CC(=N)N: ΔH -0.9 kJ/mol
  broken: S-C in CS(=O)(=O)CC(=N)N 278.5, N-H in ammonia, N 448.6
  formed: S-N in CS(N)(=O)=O 328.2, C-H in CC(=N)N 399.8